Conformers (computed, gas phase, atoms numbered as in the SMILES, hydrogens last, ±0.4 kJ/mol):

CCc1nnc(OC)nc1S(=O)(=O)Nc1cccc(CCSC)c1

conformer,shape,relative energy (kJ/mol)
1,C1-C2-C3-N4 104°; N5-C6-O7-C8 1°; N9-C10-S11-O12 -84°; C10-S11-N14-C15 61°; S11-N14-C15-C16 66°,0.0
2,C1-C2-C3-N4 -104°; N5-C6-O7-C8 1°; N9-C10-S11-O12 -145°; C10-S11-N14-C15 -64°; S11-N14-C15-C16 -67°,6.2
3,C1-C2-C3-N4 7°; N5-C6-O7-C8 0°; N9-C10-S11-O12 -103°; C10-S11-N14-C15 68°; S11-N14-C15-C16 13°,7.9
4,C1-C2-C3-N4 73°; N5-C6-O7-C8 0°; N9-C10-S11-O12 146°; C10-S11-N14-C15 55°; S11-N14-C15-C16 36°,11.3
5,C1-C2-C3-N4 84°; N5-C6-O7-C8 -178°; N9-C10-S11-O12 -142°; C10-S11-N14-C15 -59°; S11-N14-C15-C16 138°,12.7

CCc1cccc(C)c1

conformer,shape,relative energy (kJ/mol)
1,C1-C2-C3-C4 -90°,0.0
2,C1-C2-C3-C4 -86°,0.0

CN(C)[C@@H]1CC[C@@H](c2ccc(F)cc2)C1

conformer,shape,relative energy (kJ/mol)
1,C1-N2-C4-C5 -179°; C6-C7-C8-C9 65°,0.0
2,C1-N2-C4-C5 -56°; C6-C7-C8-C9 168°,3.2
3,C1-N2-C4-C5 -64°; C6-C7-C8-C9 22°,3.3
4,C1-N2-C4-C5 179°; C6-C7-C8-C9 -130°,5.5
5,C1-N2-C4-C5 -65°; C6-C7-C8-C9 61°,6.7

Nc1nc(NC(F)(F)/C=N/O)ns1

conformer,shape,relative energy (kJ/mol)
1,H14-N1-C2-N3 157°; N3-C4-N5-C6 -169°; C4-N5-C6-F7 52°; N5-C6-C9-N10 -5°; C9-N10-O11-H18 -179°,0.0
2,H14-N1-C2-N3 158°; N3-C4-N5-C6 23°; C4-N5-C6-F7 46°; N5-C6-C9-N10 -7°; C9-N10-O11-H18 -180°,0.2
3,H14-N1-C2-N3 -17°; N3-C4-N5-C6 -162°; C4-N5-C6-F7 60°; N5-C6-C9-N10 -109°; C9-N10-O11-H18 179°,4.1
4,H14-N1-C2-N3 160°; N3-C4-N5-C6 160°; C4-N5-C6-F7 -69°; N5-C6-C9-N10 -145°; C9-N10-O11-H18 -178°,5.5
5,H14-N1-C2-N3 -17°; N3-C4-N5-C6 32°; C4-N5-C6-F7 63°; N5-C6-C9-N10 147°; C9-N10-O11-H18 -179°,6.2

Nc1nc(NC(F)(F)/C=N\O)ns1

conformer,shape,relative energy (kJ/mol)
1,H14-N1-C2-N3 -16°; N3-C4-N5-C6 163°; C4-N5-C6-F7 -167°; N5-C6-C9-N10 -57°; C9-N10-O11-H18 -179°,0.0
2,H14-N1-C2-N3 18°; N3-C4-N5-C6 26°; C4-N5-C6-F7 -81°; N5-C6-C9-N10 57°; C9-N10-O11-H18 -178°,2.1
3,H14-N1-C2-N3 158°; N3-C4-N5-C6 162°; C4-N5-C6-F7 62°; N5-C6-C9-N10 52°; C9-N10-O11-H18 180°; hydrogen bond N5-H···O11 2.09 Å,4.4
4,H14-N1-C2-N3 17°; N3-C4-N5-C6 30°; C4-N5-C6-F7 50°; N5-C6-C9-N10 -53°; C9-N10-O11-H18 180°; hydrogen bond N5-H···O11 2.09 Å,4.9
5,H14-N1-C2-N3 17°; N3-C4-N5-C6 -32°; C4-N5-C6-F7 -54°; N5-C6-C9-N10 177°; C9-N10-O11-H18 -180°,7.6

N#CN1C[C@@H](N)C[C@@H](B(O)O)[C@H]1NO

conformer,shape,relative energy (kJ/mol)
1,C4-C5-N6-H18 -172°; C7-C8-B9-O10 115°; C8-B9-O10-H23 0°; C8-B9-O11-H24 -2°; C8-C12-N13-O14 68°,0.0
2,C4-C5-N6-H18 62°; C7-C8-B9-O10 -167°; C8-B9-O10-H23 0°; C8-B9-O11-H24 179°; C8-C12-N13-O14 169°,3.5
3,C4-C5-N6-H18 -68°; C7-C8-B9-O10 4°; C8-B9-O10-H23 -180°; C8-B9-O11-H24 -178°; C8-C12-N13-O14 172°,9.1
4,C4-C5-N6-H18 -57°; C7-C8-B9-O10 6°; C8-B9-O10-H23 -180°; C8-B9-O11-H24 -178°; C8-C12-N13-O14 171°,10.0
5,C4-C5-N6-H18 61°; C7-C8-B9-O10 155°; C8-B9-O10-H23 177°; C8-B9-O11-H24 -177°; C8-C12-N13-O14 42°; hydrogen bond N13-H···O10 2.27 Å,15.4